**Conformers (calculated, isolated molecules, atoms numbered as in the SMILES, hydrogens last, machine-learned potential, ±0.4 kJ/mol)**

**O=C1OC[C@H](C(F)(F)F)[C@H]1c1ccc(F)cc1**

conformer: shape | ΔE (kJ/mol)
1: C4-C5-C6-F7 -62°; C5-C10-C11-C12 -104° | 0.00
2: C4-C5-C6-F7 -178°; C5-C10-C11-C12 24° | 4.40

**O=C1OC[C@H](C(F)(F)F)[C@H]1c1ccccc1**

1: C4-C5-C6-F7 177°; C5-C10-C11-C12 -104° | 0.00
2: C4-C5-C6-F7 -58°; C5-C10-C11-C12 23° | 3.61

**O=C1OC[C@H](C(F)(F)F)[C@@H]1c1ccco1**

1: C4-C5-C6-F7 178°; C5-C10-C11-C12 -109° | 0.00
2: C4-C5-C6-F7 64°; C5-C10-C11-C12 113° | 0.70
3: C4-C5-C6-F7 -57°; C5-C10-C11-C12 106° | 7.28

**O=C1OC[C@H](C(F)F)[C@H]1CCl**

1: C4-C5-C6-F7 55°; C5-C9-C10-Cl11 -66° | 0.00
2: C4-C5-C6-F7 179°; C5-C9-C10-Cl11 54° | 2.59
3: C4-C5-C6-F7 -177°; C5-C9-C10-Cl11 -66° | 8.77
4: C4-C5-C6-F7 47°; C5-C9-C10-Cl11 -83° | 12.28
5: C4-C5-C6-F7 59°; C5-C9-C10-Cl11 -162° | 16.88

**O=C1OC[C@H](C(F)F)[C@@H]1CCl**

1: C4-C5-C6-F7 -56°; C5-C9-C10-Cl11 64° | 0.00
2: C4-C5-C6-F7 179°; C5-C9-C10-Cl11 -60° | 3.64
3: C4-C5-C6-F7 61°; C5-C9-C10-Cl11 71° | 7.31
4: C4-C5-C6-F7 60°; C5-C9-C10-Cl11 -69° | 12.31
5: C4-C5-C6-F7 63°; C5-C9-C10-Cl11 162° | 15.46

**O=C1OC[C@H](C(F)F)[C@H]1CF**

1: C4-C5-C6-F7 58°; C5-C9-C10-F11 -61° | 0.00
2: C4-C5-C6-F7 180°; C5-C9-C10-F11 52° | 3.03
3: C4-C5-C6-F7 -178°; C5-C9-C10-F11 51° | 3.73
4: C4-C5-C6-F7 168°; C5-C9-C10-F11 -75° | 10.47
5: C4-C5-C6-F7 -67°; C5-C9-C10-F11 -70° | 12.97